Proton affinities of CC(C)c1cc(Cc2ccccc2)cc(CO)n1, calculated (gas phase, 298.15 K, ±0.7 kcal/mol)

ion formed: atom, proton affinity (kcal/mol)
CC(C)c1cc(Cc2ccccc2)cc(CO)[nH+]1: N, 237.1